Isomers, calculated (isolated molecules, 298.15 K, from a machine-learned potential, ±0.008 eV)

**C8H12N2O**

isomer,ΔH relative to the lowest isomer listed (eV)
C=C(C)C/N=C(/CC#N)OC,0.199
C=C(C)C/N=C(\CC#N)OC,0.000

**C6H10O3**

isomer,ΔH relative to the lowest isomer listed (eV)
C#C[C@H](O)[C@@H](O)COC,0.004
C#C[C@H](O)[C@H](O)COC,0.000

**C3H7ClN2O**

isomer,ΔH relative to the lowest isomer listed (eV)
ON[C@H]1C[C@@H](Cl)N1,0.040
ON[C@H]1C[C@H](Cl)N1,0.000